# Heats of reaction, computed (isolated molecules, 298.15 K, ±0.7 kcal/mol)

reaction	type	heat of reaction (kcal/mol)	ΔG (kcal/mol)
ON=Cn1ncc(CCl)n1 + hydrogen chloride, Cl ⇌ Cc1cnn(C=NO)n1 + chlorine, ClCl	reverse of the chlorination of a saturated carbon	24.7	23.7
Cc1cc(C#N)nnc1[N+](=O)[O-] + water, O ⇌ Cc1cnnc(C#N)c1 + nitric acid, O[N+](=O)[O-]	reverse of the nitration of the aromatic ring with nitric acid	22.9	21.2